Geometry and vibrations (calculated, gas phase, Å, at the energy minimum):

**COC(=O)/C=C\C(=O)CC(C)=O, C8H10O4**

22
COC(=O)/C=C\C(=O)CC(C)=O
C 2.859 -1.854 -0.282
O 2.699 -0.430 -0.283
C 1.443 -0.015 -0.463
O 0.503 -0.761 -0.621
C 1.346 1.456 -0.437
C 0.186 2.063 -0.683
C -1.085 1.374 -1.087
O -1.350 1.232 -2.257
C -2.087 1.022 -0.001
C -1.503 0.193 1.133
C -1.911 -1.251 1.184
O -0.773 0.703 1.953
H 3.916 -2.027 -0.121
H 2.269 -2.296 0.516
H 2.541 -2.268 -1.235
H 2.240 2.014 -0.203
H 0.124 3.144 -0.639
H -2.925 0.528 -0.486
H -2.421 1.965 0.439
H -2.980 -1.309 1.396
H -1.735 -1.717 0.217
H -1.356 -1.767 1.961

Harmonic vibrations (cm^-1): 22, 32, 99, 104, 112, 125, 154, 163, 182, 240, 260, 348, 363, 406, 456, 478, 529, 580, 631, 729, 736, 814, 828, 855, 925, 960, 983, 997, 1043, 1054, 1127, 1170, 1186, 1206, 1221, 1256, 1281, 1318, 1397, 1424, 1459, 1472, 1482, 1486, 1497, 1507, 1688, 1753, 1767, 1778, 3044, 3050, 3068, 3122, 3133, 3151, 3167, 3172, 3185, 3218
Zero-point energy: 448.6 kJ/mol
Entropy at 298.15 K (vibrations below 60 cm^-1 counted as 60): 473.9 J/(mol K)
Rotational constants (GHz): 1.254, 0.746, 0.601

**COC(=O)/C=C/C(=O)CC(F)F, C7H8F2O3**

20
COC(=O)/C=C/C(=O)CC(F)F
C 3.063 3.302 0.689
O 2.354 2.328 -0.087
C 1.469 1.604 0.610
O 1.268 1.735 1.791
C 0.779 0.631 -0.270
C -0.146 -0.191 0.229
C -0.853 -1.167 -0.644
O -0.612 -1.264 -1.828
C -1.867 -2.056 0.040
C -2.734 -2.797 -0.940
F -3.456 -3.741 -0.279
F -3.621 -1.938 -1.502
H 2.365 4.002 1.140
H 3.718 3.808 -0.010
H 3.636 2.813 1.472
H 1.038 0.606 -1.320
H -0.394 -0.147 1.283
H -1.326 -2.777 0.658
H -2.501 -1.471 0.708
H -2.180 -3.281 -1.740

Harmonic vibrations (cm^-1): 22, 36, 68, 80, 95, 134, 154, 166, 228, 233, 265, 341, 364, 454, 527, 531, 574, 668, 717, 764, 876, 903, 924, 977, 1012, 1033, 1058, 1084, 1142, 1159, 1186, 1208, 1233, 1240, 1306, 1336, 1357, 1403, 1439, 1465, 1479, 1497, 1507, 1692, 1758, 1784, 3055, 3068, 3107, 3138, 3152, 3185, 3186, 3210
Zero-point energy: 386.3 kJ/mol
Entropy at 298.15 K (vibrations below 60 cm^-1 counted as 60): 476.2 J/(mol K)
Rotational constants (GHz): 3.371, 0.278, 0.267

**COC(=O)/C=C\C(=O)CC(F)F, C7H8F2O3**

20
COC(=O)/C=C\C(=O)CC(F)F
C -0.454 -2.801 -2.389
O -0.135 -1.408 -2.495
C -0.368 -0.699 -1.386
O -0.804 -1.171 -0.362
C -0.025 0.725 -1.577
C -0.123 1.601 -0.575
C -0.590 1.295 0.816
O -1.605 1.811 1.227
C 0.285 0.467 1.735
C 0.858 1.368 2.798
F 1.646 0.654 3.638
F 1.652 2.312 2.213
H 0.134 -3.262 -1.600
H -1.511 -2.927 -2.168
H -0.208 -3.228 -3.353
H 0.284 1.033 -2.565
H 0.094 2.647 -0.753
H 1.103 -0.014 1.205
H -0.336 -0.289 2.207
H 0.102 1.886 3.384

Harmonic vibrations (cm^-1): 24, 33, 63, 85, 103, 138, 157, 160, 236, 260, 346, 365, 431, 450, 483, 533, 570, 661, 737, 805, 820, 834, 900, 951, 992, 1039, 1044, 1112, 1143, 1162, 1186, 1205, 1220, 1260, 1273, 1322, 1405, 1422, 1427, 1465, 1482, 1498, 1507, 1682, 1757, 1772, 3069, 3094, 3120, 3153, 3160, 3180, 3187, 3215
Zero-point energy: 387.0 kJ/mol
Entropy at 298.15 K (vibrations below 60 cm^-1 counted as 60): 471.1 J/(mol K)
Rotational constants (GHz): 1.727, 0.442, 0.407

**COC(=O)/C=C/C(=O)CCC(C)=O, C9H12O4**

25
COC(=O)/C=C/C(=O)CCC(C)=O
C -3.698 0.965 -4.009
O -2.874 1.195 -2.860
C -2.295 0.092 -2.366
O -2.437 -1.011 -2.834
C -1.471 0.418 -1.178
C -0.792 -0.541 -0.546
C 0.043 -0.236 0.649
O 0.090 0.879 1.127
C 0.818 -1.392 1.233
C 1.706 -0.947 2.374
C 2.821 -0.037 1.892
C 3.413 0.895 2.911
O 3.210 -0.077 0.746
H -4.505 0.282 -3.760
H -3.107 0.539 -4.816
H -4.086 1.937 -4.287
H -1.434 1.443 -0.839
H -0.836 -1.560 -0.909
H 0.099 -2.152 1.552
H 1.410 -1.836 0.431
H 1.129 -0.432 3.142
H 2.179 -1.809 2.851
H 3.633 0.364 3.837
H 2.673 1.662 3.142
H 4.311 1.360 2.517

Harmonic vibrations (cm^-1): 20, 28, 41, 73, 86, 97, 135, 143, 156, 216, 229, 250, 262, 307, 344, 409, 470, 504, 517, 602, 654, 713, 725, 778, 836, 889, 901, 955, 972, 995, 1012, 1038, 1039, 1071, 1115, 1186, 1191, 1207, 1220, 1232, 1256, 1316, 1336, 1378, 1397, 1414, 1443, 1459, 1474, 1478, 1486, 1496, 1507, 1693, 1754, 1779, 1782, 3041, 3043, 3050, 3067, 3088, 3106, 3114, 3150, 3164, 3184, 3185, 3211
Zero-point energy: 523.2 kJ/mol
Entropy at 298.15 K (vibrations below 60 cm^-1 counted as 60): 512.2 J/(mol K)
Rotational constants (GHz): 2.429, 0.262, 0.254

**COC(=O)/C=C/C(=O)CCCl, C7H9ClO3**

20
COC(=O)/C=C/C(=O)CCCl
C -0.329 2.978 -3.454
O -0.112 2.587 -2.093
C -0.211 1.270 -1.874
O -0.460 0.460 -2.732
C 0.027 0.955 -0.445
C -0.034 -0.306 -0.014
C 0.203 -0.639 1.418
O 0.460 0.215 2.242
C 0.107 -2.100 1.784
C 0.354 -2.328 3.256
Cl 0.224 -4.066 3.640
H -1.324 2.683 -3.775
H -0.223 4.056 -3.466
H 0.409 2.509 -4.100
H 0.251 1.765 0.234
H -0.260 -1.104 -0.710
H 0.825 -2.658 1.178
H -0.880 -2.468 1.494
H -0.375 -1.806 3.866
H 1.347 -2.005 3.549

Harmonic vibrations (cm^-1): 22, 60, 66, 84, 94, 147, 156, 157, 219, 229, 273, 318, 362, 504, 533, 645, 707, 735, 788, 802, 896, 902, 977, 1012, 1020, 1035, 1068, 1118, 1157, 1186, 1207, 1231, 1278, 1306, 1321, 1339, 1395, 1463, 1479, 1497, 1500, 1507, 1692, 1753, 1782, 3042, 3069, 3082, 3112, 3152, 3174, 3184, 3186, 3210
Zero-point energy: 402.1 kJ/mol
Entropy at 298.15 K (vibrations below 60 cm^-1 counted as 60): 473.0 J/(mol K)
Rotational constants (GHz): 4.016, 0.254, 0.240

**COC(=O)/C=C\C(=O)COC(F)(F)F, C7H7F3O4**

21
COC(=O)/C=C\C(=O)COC(F)(F)F
C 2.481 1.832 -1.775
O 1.843 0.552 -1.863
C 0.619 0.505 -1.329
O 0.068 1.451 -0.818
C 0.031 -0.844 -1.460
C -1.114 -1.174 -0.860
C -1.965 -0.274 -0.018
O -3.103 -0.038 -0.347
C -1.459 0.294 1.300
O -0.161 -0.179 1.671
C -0.161 -1.269 2.445
F -0.876 -2.274 1.915
F -0.678 -1.039 3.655
F 1.084 -1.676 2.596
H 3.431 1.718 -2.283
H 1.870 2.589 -2.259
H 2.631 2.104 -0.733
H 0.558 -1.554 -2.081
H -1.537 -2.157 -1.017
H -2.192 0.065 2.072
H -1.372 1.368 1.189

Harmonic vibrations (cm^-1): 18, 46, 54, 70, 74, 128, 133, 157, 200, 242, 292, 313, 341, 396, 438, 448, 500, 527, 602, 620, 644, 682, 717, 746, 796, 828, 871, 935, 994, 1032, 1040, 1106, 1166, 1186, 1186, 1220, 1237, 1258, 1277, 1317, 1334, 1388, 1423, 1480, 1482, 1497, 1508, 1685, 1764, 1777, 3069, 3092, 3153, 3176, 3184, 3187, 3214
Zero-point energy: 378.3 kJ/mol
Entropy at 298.15 K (vibrations below 60 cm^-1 counted as 60): 498.8 J/(mol K)
Rotational constants (GHz): 0.971, 0.469, 0.383